**Isomers (computed, gas phase, 298.15 K)**

C7H10O3 (±0.5 kcal/mol)

isomer: ΔH relative to the lowest isomer listed (kcal/mol)
CC(=O)[C@H]1CC[C@@H]1C(=O)O: 0.0
COC(=O)[C@H]1CC[C@@H]1C=O: 17.7
O=C(O)[C@H]1CC[C@@H]1[C@H]1CO1: 28.6

C8H11NS (±0.2 kcal/mol)

NCC/C=C/c1cccs1: 0.0
NCC/C=C\c1cccs1: 1.5

C18H25N3O2 (±0.3 kcal/mol)

COC(=O)c1ccc2[nH]nc([C@H](C)[C@H]3CCCCCCN3)c2c1: 0.0
COC(=O)c1ccc2[nH]nc([C@H](C)[C@@H]3CCCCCCN3)c2c1: 0.6

C16H22N2O3 (±0.3 kcal/mol)

COC(=O)c1ccccc1CN[C@]12COCC[C@@H]1CCN2: 0.0
COC(=O)c1ccccc1CN[C@]12COCC[C@H]1CCN2: 0.1

C11H12N2 (±0.2 kcal/mol)

N#CC/C=N/CCc1ccccc1: 0.0
N#CC/C=N\CCc1ccccc1: 2.6

C6H8BrNO (±0.4 kcal/mol)

N[C@H](Br)Cc1ccco1: 0.0
OCCn1ccc(Br)c1: 5.0
NC(=O)[C@H]1C[C@@H]1/C=C\Br: 7.1
C=C/C=C(\CN)C(=O)Br: 11.7

C7H7F3OSi (±0.5 kcal/mol)

FC(F)(F)Oc1ccc([SiH3])cc1: 0.0
FC(F)(F)Oc1cccc([SiH3])c1: 0.2

C9H13NO2S (±0.6 kcal/mol)

CC(C)[C@H](CC(=O)O)c1ccns1: 0.0
CC(C)c1cccc(S(N)(=O)=O)c1: 11.4
CCc1csc([N+](=O)[O-])c1C(C)C: 77.8
C#C[C@H]1CCC[C@](S)([N+](=O)[O-])CC1: 110.9